**Geometry (calculated, isolated molecules, Å, at the energy minimum)**

CN1CCO[C@H](C(N)=O)C1, C6H12N2O2

Rotational constants (GHz): 2.405, 0.948, 0.727

22
C6H12N2O2
H -0.599 0.380 2.749
H 1.721 -0.760 0.275
H 0.453 -0.678 -1.808
C -1.962 -1.493 -1.152
C -0.244 -0.142 1.864
H -0.477 0.721 -1.228
H -2.055 -1.208 1.457
C 1.165 0.152 0.027
C 0.035 -0.207 -0.921
H -2.562 -0.623 -1.460
C -1.393 -0.504 0.950
H 0.286 -1.050 2.168
O 2.649 0.807 -1.712
H -1.555 -1.963 -2.044
H 2.982 2.932 -0.401
N -0.880 -1.123 -0.261
C 2.132 1.106 -0.651
H -2.619 -2.204 -0.653
H 1.881 2.446 0.868
N 2.353 2.264 0.002
O 0.661 0.739 1.215
H -1.973 0.405 0.719

CN1CCO[C@H](Cc2ccccc2)C1, C12H17NO

Rotational constants (GHz): 1.392, 0.371, 0.330

31
C12H17NO
C 1.278 2.493 2.545
C 1.587 1.601 1.522
H -1.684 -3.423 -1.717
H 0.161 4.240 3.103
H 2.272 0.784 1.709
C 1.327 0.765 -0.845
H -0.284 2.941 -0.952
H -0.841 4.520 0.856
H -0.162 -2.421 -3.449
H -0.737 0.416 -1.365
C -0.519 -1.852 -2.594
N -1.245 -1.978 -0.284
C 0.401 3.545 2.311
C -1.575 -2.831 0.840
H 1.723 2.366 3.522
H -2.400 -3.488 0.570
H 0.747 -1.614 0.348
H -1.413 -1.289 -2.884
C 0.152 2.810 0.030
H -1.884 -2.218 1.685
C 0.159 -0.169 -1.120
H 0.020 -3.402 -1.211
H 2.200 0.163 -0.591
C -0.161 3.702 1.048
O 0.520 -0.954 -2.246
H 1.554 1.291 -1.774
C -0.168 -1.065 0.061
H -0.479 -0.456 0.911
H -0.723 -3.454 1.154
C -0.855 -2.770 -1.439
C 1.029 1.747 0.254

CN1CCO[C@H](Cl)C1, C5H10ClNO

Rotational constants (GHz): 2.642, 1.392, 1.113

18
C5H10ClNO
C 0.146 -1.757 -0.499
C -0.775 -0.567 -0.690
H -1.637 -0.726 -0.018
C -0.995 1.802 -0.555
Cl 1.382 -1.799 -1.828
H -1.865 1.744 0.118
C 0.438 0.620 0.959
H 1.766 -0.663 2.079
O 0.747 -1.771 0.744
H -0.397 -2.691 -0.598
H 2.241 -0.394 0.385
H -0.460 2.726 -0.347
H 0.967 1.550 1.170
N -0.097 0.677 -0.391
H -0.366 0.504 1.706
H -1.138 -0.548 -1.716
H -1.355 1.834 -1.582
C 1.399 -0.542 1.064

CN1CCO[C@H](O)C1, C5H11NO2

Rotational constants (GHz): 3.242, 1.910, 1.475

19
C5H11NO2
H 2.508 -1.179 0.177
O -1.500 1.383 -0.184
C -0.792 -0.811 0.569
H 1.618 -1.158 1.713
H 0.149 0.323 -2.063
C 1.541 -1.373 0.638
H 1.303 -2.428 0.513
H 1.818 1.050 -0.282
H -0.802 -0.540 1.637
H 0.780 1.191 1.160
C -0.209 1.614 -0.707
H -2.801 -0.072 0.313
C 0.821 0.855 0.114
H -0.067 2.689 -0.644
N 0.524 -0.565 -0.009
H -1.027 -1.873 0.483
C -1.832 0.004 -0.175
H -1.928 -0.363 -1.200
O -0.105 1.254 -2.054

COC(=O)[C@H]1CN(C(=O)OC)CCO1, C8H13NO5

Rotational constants (GHz): 1.417, 0.361, 0.295

27
C8H13NO5
O -0.069 -0.011 2.894
C -0.067 -0.978 2.174
O -0.040 -2.237 2.605
O -0.755 2.554 -1.251
H -1.899 3.403 -2.761
H -0.393 -2.096 -1.611
C 0.631 -1.848 -1.312
H -1.179 -1.121 0.369
C -0.155 1.608 -2.000
C 0.027 -2.371 4.030
C 1.018 -0.499 -1.877
H -0.329 4.171 -2.482
O 0.024 1.713 -3.194
H 0.057 -3.437 4.218
C -0.144 -0.893 0.662
H 1.306 -2.624 -1.664
H 0.861 -0.463 -2.951
H 2.075 -0.305 -1.667
C 0.198 0.512 0.195
C -1.180 3.695 -2.002
H 0.922 -1.886 4.409
O 0.725 -1.854 0.106
N 0.191 0.520 -1.258
H -0.847 -1.920 4.494
H 1.186 0.785 0.579
H -1.635 4.361 -1.278
H -0.528 1.221 0.574